## Conformers, calculated (gas phase, atoms numbered as in the SMILES, hydrogens last, from a machine-learned potential, ±0.4 kJ/mol)

### O=CN(C[C@H]1CO1)C[N+](=O)[O-]

conformer: shape | relative energy (kJ/mol)
- 1: O1-C2-N3-C4 6°; C2-N3-C4-C5 -114°; N3-C4-C5-C6 -142°; C2-N3-C8-N9 -91°; N3-C8-N9-O10 8° | 0.0
- 2: O1-C2-N3-C4 -171°; C2-N3-C4-C5 -125°; N3-C4-C5-C6 -145°; C2-N3-C8-N9 -85°; N3-C8-N9-O10 -2° | 0.4
- 3: O1-C2-N3-C4 -4°; C2-N3-C4-C5 -107°; N3-C4-C5-C6 -142°; C2-N3-C8-N9 81°; N3-C8-N9-O10 167° | 0.6
- 4: O1-C2-N3-C4 173°; C2-N3-C4-C5 111°; N3-C4-C5-C6 -28°; C2-N3-C8-N9 87°; N3-C8-N9-O10 1° | 1.2
- 5: O1-C2-N3-C4 -176°; C2-N3-C4-C5 -91°; N3-C4-C5-C6 -17°; C2-N3-C8-N9 -94°; N3-C8-N9-O10 -178° | 5.7

### Cc1ccc(/N=C\C=C\c2ccc(Cl)cc2)cc1

- 1: C4-C5-N6-C7 -121°; N6-C7-C8-C9 -177°; C8-C9-C10-C11 -179° | 0.0
- 2: C4-C5-N6-C7 71°; N6-C7-C8-C9 179°; C8-C9-C10-C11 -6° | 0.1
- 3: C4-C5-N6-C7 -73°; N6-C7-C8-C9 179°; C8-C9-C10-C11 175° | 0.2
- 4: C4-C5-N6-C7 -73°; N6-C7-C8-C9 -180°; C8-C9-C10-C11 6° | 0.3
- 5: C4-C5-N6-C7 91°; N6-C7-C8-C9 180°; C8-C9-C10-C11 177° | 0.8

### CC(=O)OC=C=Cc1ccc(Cl)cc1

- 1: C1-C2-O4-C5 -180°; C2-O4-C5-C6 177°; C6-C7-C8-C9 0° | 0.0
- 2: C1-C2-O4-C5 179°; C2-O4-C5-C6 178°; C6-C7-C8-C9 0° | 0.0

### C/N=C/P(C)C

conformer: shape; relative energy (kJ/mol)
- 1: N2-C3-P4-C5 -127°; 0.0
- 2: N2-C3-P4-C5 -48°; 10.6

### C/N=C\P(C)C

- 1: N2-C3-P4-C5 -175°; 0.0
- 2: N2-C3-P4-C5 -73°; 25.8

### C=CC/C=C/C(=C)OC(F)(F)F

conformer: shape | relative energy (kJ/mol)
- 1: C1-C2-C3-C4 115°; C2-C3-C4-C5 -10°; C4-C5-C6-C7 -179°; C5-C6-O8-C9 -180°; C6-O8-C9-F10 -61° | 0.0
- 2: C1-C2-C3-C4 -119°; C2-C3-C4-C5 -117°; C4-C5-C6-C7 -180°; C5-C6-O8-C9 -180°; C6-O8-C9-F10 180° | 0.3
- 3: C1-C2-C3-C4 -9°; C2-C3-C4-C5 116°; C4-C5-C6-C7 180°; C5-C6-O8-C9 -179°; C6-O8-C9-F10 -62° | 0.4
- 4: C1-C2-C3-C4 10°; C2-C3-C4-C5 -117°; C4-C5-C6-C7 179°; C5-C6-O8-C9 -104°; C6-O8-C9-F10 -68° | 1.5
- 5: C1-C2-C3-C4 120°; C2-C3-C4-C5 118°; C4-C5-C6-C7 -179°; C5-C6-O8-C9 108°; C6-O8-C9-F10 69° | 2.3